Proton affinities, computed (gas phase, 298.15 K, machine-learned potential, ±3 kJ/mol)

**CC(=O)NCC=Cc1cccc(C(C)C)c1**

{"ion_formed": "CC(=[OH+])NCC=Cc1cccc(C(C)C)c1", "atom": "O", "proton_affinity_kj_per_mol": 922}

**CC(=O)NCC=Cc1cccc(C2CC2)c1**

{"ion_formed": "CC(=[OH+])NCC=Cc1cccc(C2CC2)c1", "atom": "O", "proton_affinity_kj_per_mol": 910}

**CC(=O)NCC=Cc1cccc(Cl)c1**

{"ion_formed": "CC(=[OH+])NCC=Cc1cccc(Cl)c1", "atom": "O", "proton_affinity_kj_per_mol": 908}